Electron affinities of radicals, calculated (gas phase, 298.15 K, ±3 kJ/mol):

| radical | anion | electron affinity (kJ/mol) |
| --- | --- | --- |
| O=S(=O)(Nc1cccc2c1CC[N]C2)c1ccccc1 | O=S(=O)(Nc1cccc2c1CC[N-]C2)c1ccccc1 | 133.6 |
| O=S(=O)(Nc1ccccc1[N]O)C1CC1C(F)(F)F | O=S(=O)(Nc1ccccc1[N-]O)C1CC1C(F)(F)F | 205.4 |
| O=S(=O)(Nc1ccc2cccnc2c1)[C]1CCCCC1 | O=S(=O)(Nc1ccc2cccnc2c1)[C-]1CCCCC1 | 205.5 |
| O=S(=O)(Nc1cccc2c1ccc1ccccc12)[C]1CNCS1 | O=S(=O)(Nc1cccc2c1ccc1ccccc12)[C-]1CNCS1 | 218.1 |
| [O]N=Cc1cccc(S(=O)(=O)Nc2ccccc2)c1 | O=S(=O)(Nc1ccccc1)c1cccc(C=N[O-])c1 | 225.0 |
| O=S(=O)([N]c1ccc2[nH]cnc2c1)c1ccccc1 | O=S(=O)([N-]c1ccc2[nH]cnc2c1)c1ccccc1 | 283.1 |
| O=S(=O)(Nc1ccccc1NO)[C]1CC1C(F)(F)F | O=S(=O)(Nc1ccccc1NO)[C-]1CC1C(F)(F)F | 290.6 |
| O=S(=O)([N]c1ccc2ccccc2c1)c1ccccc1 | O=S(=O)([N-]c1ccc2ccccc2c1)c1ccccc1 | 300.1 |
| O=S(=O)([N]c1ccc2cccnc2c1)C1CCCCC1 | O=S(=O)([N-]c1ccc2cccnc2c1)C1CCCCC1 | 303.7 |
| O=S(=O)([N]c1ccccc1)C12CCCCC1CSC2 | O=S(=O)([N-]c1ccccc1)C12CCCCC1CSC2 | 306.0 |
| O=S(=O)([N]c1ccccc1)c1cccc(O)n1 | O=S(=O)([N-]c1ccccc1)c1cccc(O)n1 | 306.0 |
| O=S(=O)([N]c1cccc2c1ccc1ccccc12)C1CNCS1 | O=S(=O)([N-]c1cccc2c1ccc1ccccc12)C1CNCS1 | 307.6 |
| O=S(=O)([N]c1cccc2c1CCNC2)c1ccccc1 | O=S(=O)([N-]c1cccc2c1CCNC2)c1ccccc1 | 307.7 |
| O=S(=O)([N]c1ccccc1NO)C1CC1C(F)(F)F | O=S(=O)([N-]c1ccccc1NO)C1CC1C(F)(F)F | 316.5 |
| O=S(=O)([N]c1ccccc1)c1cccc(C=NO)c1 | O=S(=O)([N-]c1ccccc1)c1cccc(C=NO)c1 | 320.6 |
| O=S(=O)([N]c1cccc2c1CNCO2)c1cccnc1 | O=S(=O)([N-]c1cccc2c1CNCO2)c1cccnc1 | 328.9 |
| O=S(=O)(Nc1ccc2c(c1)N=C[N]2)c1ccccc1 | O=S(=O)(Nc1ccc2[n-]cnc2c1)c1ccccc1 | 333.8 |
| O=S(=O)([N]c1ccccc1)c1nncc2ncsc12 | O=S(=O)([N-]c1ccccc1)c1nncc2ncsc12 | 342.0 |
| [O]c1cccc(S(=O)(=O)Nc2ccccc2)n1 | O=S(=O)(Nc1ccccc1)c1cccc([O-])n1 | 342.2 |
| O=S(=O)(Nc1ccccn1)C1=c2ccccc2=N[N]1 | O=S(=O)(Nc1ccccn1)c1[n-]nc2ccccc12 | 363.7 |
| O=S(=O)([N]c1ccccn1)c1[nH]nc2ccccc12 | O=S(=O)([N-]c1ccccn1)c1[nH]nc2ccccc12 | 374.4 |